Electron affinities of radicals, calculated (gas phase, 298.15 K, ±2 kJ/mol)

radical	anion	electron affinity (kJ/mol)
[CH2]C(=O)N1CCC(OC)C1	[CH2-]C(=O)N1CCC(OC)C1	149.4
[CH2]C(=O)Oc1cccc(CCN(C)C)c1	[CH2-]C(=O)Oc1cccc(CCN(C)C)c1	212.5